Vibrations of CC(C)(C)CS(=O)(=O)NCCl, C6H14ClNO2S, computed (gas phase, harmonic)

Harmonic vibrations (cm^-1): 52, 62, 77, 139, 176, 221, 241, 258, 273, 291, 301, 319, 344, 374, 392, 409, 448, 478, 516, 534, 596, 673, 734, 774, 828, 876, 943, 957, 963, 974, 996, 1056, 1061, 1153, 1162, 1202, 1233, 1248, 1290, 1316, 1331, 1335, 1397, 1402, 1406, 1430, 1448, 1462, 1489, 1494, 1496, 1503, 1515, 1520, 1537, 3025, 3027, 3034, 3053, 3101, 3104, 3105, 3108, 3111, 3113, 3127, 3142, 3204, 3608
Zero-point energy: 548 kJ/mol
Entropy at 298.15 K (vibrations below 60 cm^-1 counted as 60): 468.1 J/(mol K)
Rotational constants (GHz): 1.030, 0.689, 0.500